Calculated positions (Å) and forces (meV/Å, ±9), a distorted molecule. Atoms in the order of the SMILES, hydrogens last

CSCCCP(C)C

Energy above the relaxed shape: 5066 meV

atom	x (Å)	y (Å)	z (Å)	Fx (meV/Å)	Fy (meV/Å)	Fz (meV/Å)
C1	1.589	-2.335	1.750	2537	3702	-4162
S2	0.470	-2.855	0.366	1711	1228	-259
C3	1.319	-1.731	-0.940	-18926	2020	60
C4	0.998	-0.279	-0.935	1196	-2237	9233
C5	-0.330	0.187	-0.903	-5823	-2297	1036
P6	-0.804	1.898	-0.589	4322	1242	-5177
C7	-2.496	1.898	-0.685	-4063	1140	-1150
C8	-0.334	2.072	1.030	1700	2211	2701
H9	1.316	-2.890	2.565	16	-1343	2151
H10	2.853	-2.341	1.337	-3866	-414	1612
H11	1.342	-1.204	1.886	609	-2036	202
H12	0.726	-2.146	-1.842	994	396	935
H13	2.112	-2.036	-1.017	15463	-4947	-1138
H14	1.531	0.077	0.005	-173	268	-1150
H15	1.452	-0.001	-1.695	4401	3454	-6889
H16	-0.995	-0.436	-0.148	1405	828	-693
H17	-0.801	-0.219	-1.797	-372	617	-624
H18	-2.915	2.924	-0.493	552	-908	478
H19	-3.008	1.725	-1.681	1319	-216	750
H20	-2.890	1.175	-0.024	-1054	-695	1016
H21	-0.812	1.351	1.627	-608	-757	1452
H22	-0.573	3.126	1.303	-304	-813	262
H23	0.775	2.074	1.230	-1038	-441	-646